Calculated electron affinities of radicals (gas phase, 298.15 K, ±0.02 eV)

radical	anion	electron affinity (eV)
CN(C)C=CC[CH]C(=O)O	CN(C)C=CC[CH-]C(=O)O	1.686
CN(C)C=CCCC([O])=O	CN(C)C=CCCC(=O)[O-]	3.342
CN(C)C=CC[S]	CN(C)C=CC[S-]	1.934